# Enthalpies of isomers of C9H6N2 (calculated, isolated molecules, 298.15 K, machine-learned potential, ±2 kJ/mol)

isomer,ΔH relative to the lowest isomer listed (kJ/mol)
N#CC1=C[C@H]1c1ccncc1,287
N#Cc1ccc([C@H]2C=N2)cc1,212
CC#Cc1cccnc1C#N,192
[C-]#[N+]Cc1ccc(C#N)cc1,147
N#Cc1c[nH]c2ccccc12,0